## Vibrations, calculated (gas phase, harmonic)

### NN[C@@H](CO)[C@@H]1CC[C@@H](C(=O)C#CS(=O)(=O)CC(N)=O)C1, C12H19N3O5S

Harmonic vibrations (cm^-1): 12, 32, 41, 46, 52, 62, 86, 89, 115, 117, 132, 155, 170, 202, 221, 234, 244, 256, 278, 292, 304, 312, 314, 345, 374, 378, 381, 432, 462, 474, 497, 511, 534, 554, 567, 617, 626, 651, 678, 710, 741, 801, 829, 843, 852, 891, 893, 914, 930, 939, 944, 970, 1004, 1018, 1038, 1063, 1084, 1109, 1115, 1126, 1137, 1162, 1170, 1187, 1194, 1212, 1238, 1248, 1268, 1274, 1277, 1288, 1304, 1309, 1319, 1327, 1350, 1362, 1367, 1387, 1395, 1409, 1412, 1427, 1457, 1495, 1498, 1512, 1536, 1545, 1636, 1669, 1741, 1758, 2234, 2964, 2983, 3032, 3033, 3051, 3053, 3065, 3092, 3097, 3114, 3119, 3138, 3151, 3452, 3499, 3558, 3574, 3708, 3864
Zero-point energy: 851 kJ/mol
Entropy at 298.15 K (vibrations below 60 cm^-1 counted as 60): 658.4 J/(mol K)
Rotational constants (GHz): 0.361, 0.208, 0.151

### NN[C@@H](CO)[C@H]1CC[C@@H](C(=O)C#CS(=O)(=O)CC(N)=O)C1, C12H19N3O5S

Harmonic vibrations (cm^-1): 9, 18, 22, 40, 51, 60, 73, 82, 102, 107, 131, 133, 186, 193, 206, 229, 247, 278, 286, 298, 305, 321, 332, 357, 392, 403, 442, 446, 476, 481, 494, 515, 547, 573, 586, 601, 645, 669, 692, 701, 752, 803, 825, 837, 852, 886, 890, 892, 921, 937, 947, 961, 984, 1016, 1037, 1053, 1070, 1097, 1109, 1116, 1149, 1154, 1157, 1175, 1178, 1190, 1208, 1220, 1246, 1262, 1272, 1297, 1301, 1316, 1341, 1345, 1353, 1373, 1379, 1384, 1394, 1407, 1414, 1432, 1435, 1491, 1497, 1505, 1510, 1519, 1640, 1673, 1746, 1771, 2232, 2954, 3019, 3050, 3051, 3052, 3061, 3072, 3075, 3085, 3104, 3113, 3123, 3164, 3458, 3502, 3569, 3584, 3708, 3778
Zero-point energy: 851 kJ/mol
Entropy at 298.15 K (vibrations below 60 cm^-1 counted as 60): 661.3 J/(mol K)
Rotational constants (GHz): 0.679, 0.109, 0.105

### NN[C@@H](CO)[C@H]1CC[C@H](C(=O)C#CS(=O)(=O)CC(N)=O)C1, C12H19N3O5S

Harmonic vibrations (cm^-1): 29, 46, 53, 67, 70, 81, 84, 98, 116, 135, 146, 149, 179, 195, 218, 234, 241, 267, 273, 284, 299, 309, 345, 366, 381, 388, 449, 470, 488, 507, 513, 549, 562, 566, 591, 620, 645, 661, 698, 749, 813, 817, 831, 839, 860, 891, 897, 917, 926, 950, 966, 976, 1007, 1016, 1039, 1055, 1087, 1101, 1119, 1136, 1146, 1163, 1170, 1178, 1192, 1207, 1211, 1248, 1262, 1269, 1279, 1284, 1312, 1317, 1320, 1333, 1351, 1361, 1368, 1391, 1395, 1412, 1422, 1429, 1454, 1486, 1492, 1503, 1512, 1525, 1638, 1655, 1747, 1757, 2238, 3000, 3034, 3040, 3044, 3049, 3052, 3058, 3066, 3068, 3102, 3114, 3118, 3156, 3398, 3438, 3462, 3536, 3644, 3860
Zero-point energy: 853 kJ/mol
Entropy at 298.15 K (vibrations below 60 cm^-1 counted as 60): 646.7 J/(mol K)
Rotational constants (GHz): 0.405, 0.186, 0.141

### NN[C@@H](CO)[C@@H]1CN[C@H](CS(N)(=O)=O)C1, C7H18N4O3S

Harmonic vibrations (cm^-1): 24, 39, 55, 91, 107, 127, 139, 203, 209, 242, 259, 262, 274, 298, 324, 350, 357, 411, 418, 464, 504, 520, 566, 630, 635, 682, 733, 773, 787, 811, 817, 842, 882, 904, 912, 939, 946, 988, 990, 1021, 1057, 1068, 1080, 1088, 1108, 1118, 1144, 1171, 1180, 1185, 1190, 1216, 1252, 1255, 1275, 1291, 1296, 1316, 1326, 1346, 1382, 1391, 1397, 1399, 1405, 1415, 1441, 1450, 1492, 1499, 1506, 1520, 1527, 1592, 1673, 2922, 2985, 2992, 2999, 3054, 3058, 3068, 3094, 3113, 3126, 3137, 3449, 3486, 3521, 3537, 3538, 3580, 3651
Zero-point energy: 747 kJ/mol
Entropy at 298.15 K (vibrations below 60 cm^-1 counted as 60): 526.4 J/(mol K)
Rotational constants (GHz): 1.366, 0.246, 0.235

### NN[C@@H](CO)[C@H]1CN[C@@H](CS(N)(=O)=O)C1, C7H18N4O3S

Harmonic vibrations (cm^-1): 41, 58, 83, 132, 142, 158, 179, 210, 224, 236, 276, 283, 294, 332, 384, 390, 392, 419, 449, 476, 505, 542, 547, 617, 656, 722, 733, 759, 796, 804, 830, 840, 844, 866, 891, 905, 948, 973, 990, 1018, 1028, 1058, 1077, 1095, 1116, 1132, 1151, 1153, 1176, 1202, 1214, 1229, 1262, 1268, 1277, 1297, 1308, 1326, 1338, 1357, 1368, 1376, 1389, 1399, 1401, 1414, 1452, 1462, 1481, 1495, 1509, 1516, 1521, 1615, 1685, 3002, 3008, 3020, 3050, 3063, 3071, 3082, 3112, 3118, 3122, 3163, 3347, 3465, 3517, 3552, 3560, 3590, 3650
Zero-point energy: 751 kJ/mol
Entropy at 298.15 K (vibrations below 60 cm^-1 counted as 60): 507.1 J/(mol K)
Rotational constants (GHz): 1.000, 0.356, 0.324

### NN[C@@H](CO)[C@H]1CN[C@H](CS(N)(=O)=O)C1, C7H18N4O3S

Harmonic vibrations (cm^-1): 53, 68, 97, 115, 130, 158, 190, 195, 205, 252, 270, 282, 311, 323, 337, 364, 392, 433, 439, 478, 501, 509, 552, 609, 670, 686, 717, 753, 771, 807, 818, 838, 858, 875, 919, 925, 964, 967, 1004, 1020, 1053, 1073, 1077, 1096, 1102, 1114, 1133, 1161, 1179, 1181, 1198, 1225, 1253, 1258, 1290, 1302, 1312, 1314, 1322, 1353, 1366, 1382, 1387, 1389, 1394, 1427, 1446, 1476, 1499, 1504, 1509, 1516, 1516, 1614, 1668, 3005, 3024, 3027, 3041, 3044, 3060, 3080, 3106, 3109, 3126, 3131, 3398, 3447, 3474, 3529, 3578, 3625, 3642
Zero-point energy: 750 kJ/mol
Entropy at 298.15 K (vibrations below 60 cm^-1 counted as 60): 508.6 J/(mol K)
Rotational constants (GHz): 0.845, 0.402, 0.346